## Deprotonation enthalpies (computed, isolated molecules, 298.15 K, machine-learned potential, ±0.4 kcal/mol)

### C[N+]([O-])=CCN

| ion formed | atom | deprotonation enthalpy (kcal/mol) |
| --- | --- | --- |
| C[N+]([O-])=CC[NH-] | N | 385.4 |

### C[N+]([O-])=CS(C)(=O)=O

| ion formed | atom | deprotonation enthalpy (kcal/mol) |
| --- | --- | --- |
| [CH2-]S(=O)(=O)C=[N+](C)[O-] | C | 354.4 |

### C[N+]([O-])=CS(C)=O

| ion formed | atom | deprotonation enthalpy (kcal/mol) |
| --- | --- | --- |
| [CH2-]S(=O)C=[N+](C)[O-] | C | 364.6 |

### CC(=O)CC=[N+]=[N-]

| ion formed | atom | deprotonation enthalpy (kcal/mol) |
| --- | --- | --- |
| CC(=O)[CH-]C=[N+]=[N-] | C | 351.2 |
| [CH2-]C(=O)CC=[N+]=[N-] | C | 359.7 |